Enthalpies of isomers (calculated, gas phase, 298.15 K)

C5H11NO2S2 (±0.5 kcal/mol)

isomer	ΔH relative to the lowest isomer listed (kcal/mol)
CSCOC(=O)[C@H](N)SC	9.0
CN(C)CC(=S)S(C)(=O)=O	45.4
CC(C)CSSC[N+](=O)[O-]	64.8
CSCNC(=O)OCSC	0.0
CSCNC(=O)C[S@](C)=O	13.0

C4H6ClNOS (±0.4 kcal/mol)

isomer	ΔH relative to the lowest isomer listed (kcal/mol)
O=C1C[C@H](Cl)CN1S	0.0
CSC[C@](O)(Cl)C#N	12.1
C[S@](=O)/N=C/C=C/Cl	34.3
O=C(CCCl)/N=C\S	5.8
C[S@](=O)C[C@@H](Cl)C#N	27.4
O=C1C[C@H](S)CN1Cl	17.1
O=C1N[C@H](CCl)[C@H]1S	6.3
CS[C@H]1NC(=O)[C@@H]1Cl	10.4
O=C1N[C@H](S)[C@H]1CCl	5.7
CS[C@H]1C(=O)N[C@@H]1Cl	7.2
O=C(CS)/N=C/CCl	11.8

C11H12N2O2 (±0.2 kcal/mol)

isomer	ΔH relative to the lowest isomer listed (kcal/mol)
COc1ccc(C/C(CC#N)=N/O)cc1	0.0
COc1ccc(C/C(CC#N)=N\O)cc1	0.4

C8H16BNO2 (±0.2 kcal/mol)

isomer	ΔH relative to the lowest isomer listed (kcal/mol)
C[C@H]1CN(B(O)O)[C@H]2CCC[C@@H]12	0.8
C[C@H]1CN(B(O)O)[C@H]2CCC[C@H]12	10.1
C[C@H]1CN(B(O)O)[C@@H]2CCC[C@H]12	0.0
C[C@H]1CN(B(O)O)[C@@H]2CCC[C@@H]12	11.3

C18H31N3O3 (±1 kcal/mol)

isomer	ΔH relative to the lowest isomer listed (kcal/mol)
C=CN1CC[C@H]2[C@@H](OC(=O)[C@@H]3CC[C@H](OC)N3C(C)(C)C)CN[C@H]21	57.0
CCO[C@H]1CO[C@H]2CCCC[C@@H]2[C@H]1C(=O)N[C@]12CN[C@H]1CCCN2	50.3
O=C(O)[C@]12CNC[C@]1(NC[C@H]1CCC[C@@H]3CNCC[C@@H]31)CCCO2	43.1
CC(=O)C[C@H](C)[C@@H]1[C@H]2CCC[C@]2(NC(C)=O)CC[C@@]1(CN)C(N)=O	0.0
CN(C=O)[C@]1(C)CN[C@@H](O[C@H]2CC[C@@H]3CCNC[C@H]3C2)[C@]1(C)C=O	46.1

C15H17N5O2S2 (±1 kcal/mol)

isomer	ΔH relative to the lowest isomer listed (kcal/mol)
CCOc1nnc(NCc2ccc(S)c(Nc3cocc3C)n2)s1	25.2
C#C[C@](C)([C@H]1N[C@@H]2CCSC[C@H]2S1)n1nc(N)nc1C#CC(=O)O	60.3
O=C[C@H]1CCC[C@@H](S[C@H](C(=O)Nc2cnccn2)n2ccnc2)S1	0.0
Cc1nnc([C@H](C[C@H]2CCc3conc3S2)c2ccsn2)n1CO	29.0
CSc1nc(NC(=O)c2c[nH]c3c2CC[C@H](/C=N/O)N3)ccc1S	15.1